**Vibrations of CCCBCN, C4H12BN, computed (isolated molecules, harmonic)**

Frequencies (harmonic, cm-1): 33, 90, 152, 155, 216, 266, 294, 371, 507, 523, 604, 770, 806, 867, 898, 934, 957, 1046, 1064, 1077, 1098, 1160, 1188, 1230, 1270, 1296, 1358, 1374, 1398, 1409, 1420, 1458, 1501, 1508, 1515, 1665, 2577, 2919, 2979, 3011, 3025, 3029, 3034, 3068, 3102, 3113, 3513, 3597
Zero-point energy: 4.367 eV
Entropy at 298.15 K (vibrations below 60 cm^-1 counted as 60): 374.1 J/(mol K)
Rotational constants (GHz): 8.296, 1.439, 1.372